**Reaction thermochemistry, computed (gas phase, 298.15 K, machine-learned potential, ±3 kJ/mol)**

{"reaction": "N#CCNS(=O)(=O)Cc1ccccc1 + O (water) → NC(=O)CNS(=O)(=O)Cc1ccccc1", "type": "addition of water to the C≡N bond", "delta_h_kj_per_mol": -91}
{"reaction": "N#CCNS(=O)(=O)Cc1ccccc1 + ClCl (chlorine) → N#CC(Cl)NS(=O)(=O)Cc1ccccc1 + Cl (hydrogen chloride)", "type": "chlorination of a saturated carbon", "delta_h_kj_per_mol": -102}
{"reaction": "N#CCS(=O)(=O)NCC(=O)O → CNS(=O)(=O)CC#N + O=C=O (carbon dioxide)", "type": "loss of carbon dioxide", "delta_h_kj_per_mol": -28}
{"reaction": "N#CCS(=O)(=O)NCC(=O)O + CN (methylamine) → CNC(=O)CNS(=O)(=O)CC#N + O (water)", "type": "condensation of the acid with methylamine", "delta_h_kj_per_mol": -44}
{"reaction": "N#CCS(=O)(=O)NCC(F)(F)F + ClCl (chlorine) → N#CCS(=O)(=O)NC(Cl)C(F)(F)F + Cl (hydrogen chloride)", "type": "chlorination of a saturated carbon", "delta_h_kj_per_mol": -101}
{"reaction": "N#CCS(=O)(=O)NCC(F)(F)F + C (methane) → CC#N (acetonitrile) + CS(=O)(=O)NCC(F)(F)F", "type": "exchange of groups with methane", "delta_h_kj_per_mol": -19}
{"reaction": "N#CCS(=O)(=O)NCC(N)=O + C (methane) → CC(N)=O (acetamide) + CNS(=O)(=O)CC#N", "type": "exchange of groups with methane", "delta_h_kj_per_mol": 26}
{"reaction": "N#CCS(=O)(=O)NCC(N)=O + C (methane) → CCNS(=O)(=O)CC#N + NC=O (formamide)", "type": "exchange of groups with methane", "delta_h_kj_per_mol": 41}
{"reaction": "N#CCS(=O)(=O)NCC1CC1 + [H][H] (hydrogen) → CC(C)CNS(=O)(=O)CC#N", "type": "opening of the three-membered ring with hydrogen", "delta_h_kj_per_mol": -156}
{"reaction": "N#CCS(=O)(=O)NCC1CC1 + ClCl (chlorine) → N#CC(Cl)S(=O)(=O)NCC1CC1 + Cl (hydrogen chloride)", "type": "chlorination of a saturated carbon", "delta_h_kj_per_mol": -85}
{"reaction": "N#CCS(=O)(=O)NCC=O + [H][H] (hydrogen) → N#CCS(=O)(=O)NCCO", "type": "hydrogenation of the C=O bond", "delta_h_kj_per_mol": -79}
{"reaction": "N#CCS(=O)(=O)NCC=O + OO (hydrogen peroxide) → N#CCS(=O)(=O)NCC(=O)O + O (water)", "type": "oxidation of the C(=O)-H group with hydrogen peroxide", "delta_h_kj_per_mol": -366}
{"reaction": "N#CCS(=O)(=O)NCCc1ccccc1 + C (methane) → CCNS(=O)(=O)CC#N + Cc1ccccc1 (toluene)", "type": "exchange of groups with methane", "delta_h_kj_per_mol": 24}
{"reaction": "N#CCS(=O)(=O)NCCc1ccccc1 + O (water) → NC(=O)CS(=O)(=O)NCCc1ccccc1", "type": "addition of water to the C≡N bond", "delta_h_kj_per_mol": -92}
{"reaction": "N#CCS(=O)(=O)NCCl + ClCl (chlorine) → N#CCS(=O)(=O)NC(Cl)Cl + Cl (hydrogen chloride)", "type": "chlorination of a saturated carbon", "delta_h_kj_per_mol": -99}
{"reaction": "N#CCS(=O)(=O)NCCl + ClCl (chlorine) → N#CC(Cl)S(=O)(=O)NCCl + Cl (hydrogen chloride)", "type": "chlorination of a saturated carbon", "delta_h_kj_per_mol": -78}